Calculated geometry (gas phase, Å, at the energy minimum)

32
C11H18O3
H 1.1213 1.0541 -1.9132
H 1.4527 -1.1753 0.5615
H 1.3265 1.2739 0.6073
H -0.5937 1.4174 -1.7542
C 1.2405 -2.7158 -0.9238
O 0.3859 -3.5397 -0.1615
C 0.4945 1.7284 0.0613
H 1.1585 3.4773 2.2521
H -1.5137 -4.0742 0.1369
H -0.7115 -2.1263 1.6091
H 2.1198 -0.7930 -1.0179
H -2.3647 -2.1131 1.0382
C -1.1153 -0.6162 0.1647
C 0.2683 0.9855 -1.2362
C 0.2665 3.4639 1.6258
H 0.9666 -2.7828 -1.9859
C 1.2651 -1.2503 -0.5113
C 0.6225 3.2380 0.1449
H 2.2309 -3.1520 -0.8045
H -0.1048 3.7231 -0.5087
C -0.7252 1.5250 0.9272
H -2.0450 -0.2560 -0.2972
C -0.0092 -0.4935 -0.8999
O -0.8607 0.1941 1.3195
H -0.2904 4.3851 1.7886
H -1.6370 1.8227 0.3766
C -0.9847 -3.1872 -0.2059
H -0.4062 -0.9596 -1.8071
H -1.2951 -2.9969 -1.2409
C -1.3268 -2.0234 0.7152
O -0.5479 2.3507 2.0404
H 1.6123 3.6159 -0.1012

Structure: C1C[C@@H]2C[C@H]3CCO[C@@H]3O[C@@H]2CCO1

30
C10H18N2
C 2.3721 -0.8640 1.3139
N 1.5983 -1.5167 2.4022
H 0.6620 0.9489 1.8056
H 2.9138 0.0257 1.6545
H 1.4995 0.1715 -1.7187
C 1.2695 -0.4664 0.3559
H -0.7415 -0.5220 -2.6140
H 0.1518 2.3238 -0.2104
N -2.4271 -0.0891 -1.3863
C -1.7281 -0.5618 -0.1968
C -1.4706 0.2827 -2.4227
H -2.0105 0.4665 -3.3509
C -0.8898 0.5616 0.4093
H 0.8831 -1.3919 -0.0793
C 0.1845 -1.0458 2.3579
H -3.0349 -0.8212 -1.7278
C 0.2221 0.0644 1.3257
H 3.0917 -1.5673 0.8965
H 2.0111 -1.3270 3.3017
H -0.1472 -0.7211 3.3434
H -1.4952 2.3303 -1.8764
H -1.5704 1.2557 0.9051
H -0.0288 1.8601 -2.7339
C -0.7482 1.5410 -1.9766
H -2.4662 -0.8939 0.5340
H -1.0902 -1.4257 -0.4310
C -0.0386 1.3384 -0.6405
H -0.4633 -1.8651 2.0374
H 2.1516 1.3070 -0.5482
C 1.3395 0.6013 -0.7294

Structure: C1C[C@@H]2C[C@H]3CNC[C@@H]3[C@@H]2CN1

29
C10H17NO
C 0.5909 0.7888 0.9431
H -0.9520 1.0767 -2.0449
H -0.5938 2.2537 -0.0531
H 1.3392 1.5753 -1.9350
H 1.8574 -1.6357 -0.2943
H -2.0636 1.1425 1.7314
H -0.1730 -1.2119 1.3919
H -2.7662 1.4546 0.1367
C -0.6369 1.1699 0.0973
H 1.4781 -0.1621 -2.1507
H -0.9633 -1.2878 -2.3369
C -0.9527 -0.9195 -1.3084
H -0.3139 -1.5909 -0.7343
H -2.7414 -1.9840 -0.6983
C 2.2918 -0.8534 0.3321
N 1.8845 -1.0928 1.7171
H 0.2707 -0.3144 2.8297
H 2.5028 -0.5704 2.3270
C 1.7338 0.5262 -0.0780
C 1.1001 0.6132 -1.4802
H 3.3740 -0.9206 0.2351
H 0.8494 1.6182 1.6037
C -0.4165 0.5117 -1.2765
C -2.3541 -0.9679 -0.7273
H 2.5218 1.2720 0.0244
O -2.3638 -0.5025 0.6106
H -3.0363 -0.3554 -1.3335
C -2.0122 0.8677 0.6782
C 0.5451 -0.5012 1.7929

Structure: C1C[C@@H]2C[C@@H]3CNC[C@@H]3[C@@H]2CO1

29
C10H17NO
H -1.6137 -0.3642 -1.6681
H 1.4681 -1.9017 3.2906
H -0.0760 -2.7422 3.0841
H 1.3445 -0.4162 -0.9550
N 0.7420 1.9159 -1.9600
H -1.8985 1.7454 -0.6873
C -0.9582 1.2738 -0.3941
C 0.1737 2.2872 -0.6538
H 0.9846 0.3406 1.3222
H 0.9459 2.2280 0.1158
H -1.0076 -1.7565 0.4530
O -0.1350 -0.7365 2.6802
H -2.0503 0.3269 1.2205
H 0.9237 2.7211 -2.5386
H 0.3789 -1.7088 -1.6591
H -1.0146 1.4565 -3.1108
C -1.0902 0.8237 1.0652
C -0.6845 0.1543 -1.4225
C 0.0056 -1.3369 0.4450
H 1.9753 -2.0111 0.9850
C 0.0049 -0.1571 1.3933
C 0.5804 -1.9823 2.6617
C 0.9382 -2.2798 1.1926
H -1.0590 1.6884 1.7309
H 0.8006 -3.3289 0.9388
H -0.2199 3.3068 -0.6407
C 0.3521 -0.8757 -0.9538
C -0.1729 0.9688 -2.6024
H 0.3620 0.3605 -3.3328

Structure: C1C[C@@H]2C[C@@H]3CNC[C@@H]3C[C@H]2O1

29
C10H17NO
C 0.9897 -0.7965 -0.4302
O -0.6423 1.3549 -1.7345
C -1.1811 0.1271 -1.2416
C -1.2956 2.4457 -1.0814
H -0.7935 0.6010 2.1870
H -0.6297 -1.9379 -1.2458
H -2.0797 -0.1274 -1.8192
H 3.5139 -1.5732 1.0816
H 1.5542 -2.8801 -0.4695
H 2.2244 0.1720 1.8326
H -2.2501 2.4298 0.8931
C -0.1449 -0.9721 -1.4168
H 1.4997 0.1497 -0.6421
C -1.6016 0.4531 0.1945
H 0.1852 1.3972 0.9620
H -0.1378 -1.6198 1.1843
C -2.2178 1.8349 -0.0187
H -0.5266 3.0806 -0.6387
N 2.5358 -1.8146 1.0735
H -3.2333 1.7436 -0.4032
C 2.0260 -1.9054 -0.3137
H 0.2037 -0.9598 -2.4507
H -1.8462 3.0344 -1.8159
C -0.4162 0.5057 1.1663
C 0.4584 -0.7173 0.9955
H 1.5683 -1.1321 2.8341
H -2.3354 -0.2724 0.5504
H 2.8334 -1.8098 -1.0394
C 1.7391 -0.8112 1.8065

Structure: C1C[C@@H]2C[C@@H]3CNC[C@H]3C[C@@H]2O1

36
C12H21NS2
H 3.3798 -3.7996 -0.3672
H 2.9158 -1.7774 -1.3022
H -3.0647 0.3610 1.0393
H -0.2400 -2.5339 0.7406
C -0.1069 0.8625 -0.7847
C -1.1764 0.1645 0.0977
H -0.4073 0.7326 -1.8296
H -1.2685 -0.8452 2.0076
S 2.2281 -3.5610 1.7024
H 1.8895 0.3903 -1.4633
H -0.8933 2.8932 -2.4057
H 1.7641 0.5740 0.2717
C 0.3906 -1.6555 0.9003
C 2.4314 -3.3409 -0.0991
C -2.3464 1.0301 0.5582
H 0.0141 2.6182 0.5015
H 1.1083 2.6103 -0.8638
C 0.0858 2.3679 -0.5597
C 1.3759 -1.9926 2.0098
H 2.1109 -1.1964 2.1208
S -2.5052 3.5099 -0.7458
H -2.0168 1.7308 1.3286
H 0.8520 -2.1151 2.9573
H 0.5231 -1.7401 -1.2523
C -3.0655 1.8075 -0.5438
C -0.5105 -0.4872 1.3078
N 2.4590 -1.9303 -0.4134
H -0.4310 4.2757 -1.4249
H 0.0731 0.2680 1.8458
H -1.6024 -0.6440 -0.5081
H -4.1227 1.9141 -0.3020
C 1.2510 0.1670 -0.6046
H 1.6237 -3.8756 -0.6128
H -3.0085 1.2863 -1.5019
C 1.1267 -1.3340 -0.4247
C -0.8370 3.2647 -1.3801

Structure: C1C[C@@H]2C[C@@H]3CSCN[C@@H]3C[C@@H]2CCS1